## Reaction enthalpies from bond strengths, computed (gas phase, 298.15 K, bond dissociation enthalpies in kJ/mol, from a machine-learned potential, ±2 kJ/mol)

CC(C)c1cnccc1C#N + S → N#Cc1ccncc1S + CCC; broken C-C in CC(C)c1cnccc1C#N 435.4, S-H in S 380.5; formed C-S in N#Cc1ccncc1S 377.1, C-H in CCC 411.8; ΔH 815.9 - 788.9 = 27.0 kJ/mol

CC(C)c1cnccc1N + F → CC(C)F + Nc1ccncc1; broken C-C in CC(C)c1cnccc1N 422.5, F-H in F 570.3; formed C-F in CC(C)F 482.4, C-H in Nc1ccncc1 475.8; ΔH 992.8 - 958.2 = 34.6 kJ/mol

CC(C)c1cnccc1O + O → CC(C)O + Oc1ccncc1; broken C-C in CC(C)c1cnccc1O 424.4, O-H in O 496.4; formed C-O in CC(C)O 398.9, C-H in Oc1ccncc1 476.1; ΔH 920.8 - 875.0 = 45.8 kJ/mol

CC(C)c1cnccc1[N+](=O)[O-] + CCl → Cc1nccc([N+](=O)[O-])c1C(C)C + Cl; broken C-H in CC(C)c1cnccc1[N+](=O)[O-] 445.0, C-Cl in CCl 349.7; formed C-C in Cc1nccc([N+](=O)[O-])c1C(C)C 403.1, H-Cl in Cl 431.1; ΔH 794.7 - 834.2 = -39.5 kJ/mol

CCc1ccncc1C(=O)O + N → NO + CCc1ccncc1C=O; broken O-C in CCc1ccncc1C(=O)O 452.4, N-H in N 448.6; formed O-N in NO 265.9, C-H in CCc1ccncc1C=O 378.0; ΔH 901.0 - 643.9 = 257.1 kJ/mol